Acidities, calculated (gas phase, 298.15 K, ±0.5 kcal/mol)

**NCC=NCC(F)(F)F**

ion formed,atom,deprotonation enthalpy (kcal/mol)
[NH-]CC=NCC(F)(F)F,N,382.1

**NCC=NCC(N)=O**

ion formed,atom,deprotonation enthalpy (kcal/mol)
NCC=N[CH-]C(N)=O,C,357.5
[NH-]C(=O)CN=CCN,N,358.8
[NH-]CC=NCC(N)=O,N,376.6

**NCC=NCC1CC1**

ion formed,atom,deprotonation enthalpy (kcal/mol)
[NH-]CC=NCC1CC1,N,389.1

**NCC=NCCN**

ion formed,atom,deprotonation enthalpy (kcal/mol)
[NH-]CC=NCCN,N,387.6
[NH-]CCN=CCN,N,387.6